Enthalpies of homolysis, computed (gas phase, 298.15 K, from a machine-learned potential, ±1.8 kJ/mol)

C#CC(C)CC=C:

bond	radicals formed	enthalpy of homolysis (kJ/mol)
C-H	[C]#CC(C)CC=C + hydrogen atom ([H])	556.8
C-C	[C]#C + C=CC[CH]C	518.7
C-H	[CH]=CCC(C)C#C + hydrogen atom ([H])	464.5
C-H	C#CC(C)C[C]=C + hydrogen atom ([H])	451.7
C-H	C#CC([CH2])CC=C + hydrogen atom ([H])	430.2
C-C	C#CC([CH2])C + vinyl radical ([CH]=C)	425.4
C-H	C#C[C](C)CC=C + hydrogen atom ([H])	363.8
C-H	C#CC(C)[CH]C=C + hydrogen atom ([H])	362.9
C-C	C#C[CH]CC=C + methyl radical ([CH3])	329.1
C-C	C#C[CH]C + allyl radical ([CH2]C=C)	264.1

C#CC(C)CF:

bond	radicals formed	enthalpy of homolysis (kJ/mol)
C-H	[C]#CC(C)CF + hydrogen atom ([H])	557.8
C-C	[C]#C + C[CH]CF	518.3
C-F	C#CC([CH2])C + fluorine atom ([F])	477.1
C-H	C#CC([CH2])CF + hydrogen atom ([H])	430.7
C-H	C#CC(C)[CH]F + hydrogen atom ([H])	422.2
C-H	C#C[C](C)CF + hydrogen atom ([H])	368.7
C-C	C#C[CH]CF + methyl radical ([CH3])	334.8
C-C	C#C[CH]C + [CH2]F	334.4

C#CC(C)CN(C)C:

bond	radicals formed	enthalpy of homolysis (kJ/mol)
C-H	[C]#CC(C)CN(C)C + hydrogen atom ([H])	556.6
C-C	[C]#C + C[CH]CN(C)C	515.3
C-H	C#CC([CH2])CN(C)C + hydrogen atom ([H])	429.0
C-H	C#CC(C)[CH]N(C)C + hydrogen atom ([H])	387.8
C-H	C#CC(C)CN([CH2])C + hydrogen atom ([H])	387.0
C-H	C#C[C](C)CN(C)C + hydrogen atom ([H])	360.1
C-N	C#CC([CH2])C + C[N]C	336.4
C-C	C#C[CH]CN(C)C + methyl radical ([CH3])	325.8
C-N	C#CC(C)C[N]C + methyl radical ([CH3])	323.9
C-C	C#C[CH]C + [CH2]N(C)C	289.4

C#CC(C)CS:

bond	radicals formed	enthalpy of homolysis (kJ/mol)
C-H	[C]#CC(C)CS + hydrogen atom ([H])	557.5
C-C	[C]#C + C[CH]CS	513.2
C-H	C#CC([CH2])CS + hydrogen atom ([H])	429.7
C-H	C#CC(C)[CH]S + hydrogen atom ([H])	396.2
S-H	C#CC(C)C[S] + hydrogen atom ([H])	365.7
C-H	C#C[C](C)CS + hydrogen atom ([H])	361.6
C-C	C#C[CH]CS + methyl radical ([CH3])	327.6
C-S	C#CC([CH2])C + sulfanyl radical ([SH])	319.3
C-C	C#C[CH]C + [CH2]S	301.0

C#CC(C)CS(C)(=O)=O:

bond	radicals formed	enthalpy of homolysis (kJ/mol)
C-H	[C]#CC(C)CS(C)(=O)=O + hydrogen atom ([H])	558.5
C-C	[C]#C + C[CH]CS(C)(=O)=O	506.1
C-H	C#CC(C)CS([CH2])(=O)=O + hydrogen atom ([H])	437.4
C-H	C#CC([CH2])CS(C)(=O)=O + hydrogen atom ([H])	431.0
C-H	C#CC(C)[CH]S(C)(=O)=O + hydrogen atom ([H])	424.7
C-H	C#C[C](C)CS(C)(=O)=O + hydrogen atom ([H])	354.3
C-C	C#C[CH]C + [CH2]S(C)(=O)=O	335.4
C-C	C#C[CH]CS(C)(=O)=O + methyl radical ([CH3])	322.5
C-S	C#CC([CH2])C + C[S](=O)=O	303.9
C-S	C#CC(C)C[S](=O)=O + methyl radical ([CH3])	300.8

C#CC(C)CSC:

bond	radicals formed	enthalpy of homolysis (kJ/mol)
C-H	[C]#CC(C)CSC + hydrogen atom ([H])	557.1
C-C	[C]#C + C[CH]CSC	510.4
C-H	C#CC([CH2])CSC + hydrogen atom ([H])	429.7
C-H	C#CC(C)CS[CH2] + hydrogen atom ([H])	395.5
C-H	C#CC(C)[CH]SC + hydrogen atom ([H])	393.1
C-H	C#C[C](C)CSC + hydrogen atom ([H])	356.1
C-C	C#C[CH]CSC + methyl radical ([CH3])	322.1
C-S	C#CC([CH2])C + C[S]	309.3
C-S	C#CC(C)C[S] + methyl radical ([CH3])	306.5
C-C	C#C[CH]C + [CH2]SC	292.0